Distorted molecules, computed positions (Å) and forces (kJ/mol/Å, ±0.9). Atoms in the order of the SMILES, hydrogens last

CC#C/C=C/C=C\C=C\N

Energy above the relaxed shape: 41.4 kJ/mol

C1: at (4.008, 2.193, -2.356); force (89.2, 138.4, 293.4)
C2: at (2.985, 1.233, -2.116); force (-236.2, -228.3, 44.5)
C3: at (2.085, 0.415, -1.903); force (215.2, 196.0, -42.1)
C4: at (1.099, -0.554, -1.699); force (55.1, -144.1, -198.3)
C5: at (0.197, -0.543, -0.745); force (-117.8, 161.2, 275.2)
C6: at (-0.829, -1.516, -0.513); force (64.6, 43.3, -34.0)
C7: at (-1.753, -1.498, 0.454); force (-105.7, -166.7, -79.9)
C8: at (-1.989, -0.544, 1.441); force (150.4, 210.0, 164.9)
C9: at (-2.900, -0.683, 2.420); force (-16.6, 30.6, 6.2)
N10: at (-3.150, 0.253, 3.409); force (-12.5, -2.5, 85.1)
H11: at (3.763, 3.142, -1.786); force (20.0, -86.9, -68.0)
H12: at (4.113, 2.444, -3.356); force (27.4, 34.3, -184.7)
H13: at (4.984, 1.875, -1.923); force (-56.7, 4.0, -49.0)
H14: at (1.074, -1.394, -2.423); force (8.2, 53.2, 41.8)
H15: at (0.223, 0.307, -0.013); force (6.5, -72.7, -76.2)
H16: at (-0.845, -2.312, -1.203); force (-7.6, -92.6, -61.4)
H17: at (-2.458, -2.347, 0.437); force (29.6, 40.9, 8.1)
H18: at (-1.243, 0.304, 1.562); force (-105.6, -87.4, -31.4)
H19: at (-3.570, -1.522, 2.411); force (-23.4, -24.4, 1.9)
H20: at (-2.402, 0.905, 3.607); force (-11.2, -13.3, -19.2)
H21: at (-3.570, -0.083, 4.280); force (27.1, 7.3, -76.8)

Bond to hydrogen, length, relaxed length, force on H away from its neighbour:
C1–H11 1.134 1.089 -111.2
C1–H12 1.036 1.089 189.3
C1–H13 1.114 1.089 -69.9
C4–H14 1.109 1.084 -67.8
C5–H15 1.122 1.084 -104.6
C6–H16 1.054 1.083 110.3
C7–H17 1.104 1.084 -50.5
C8–H18 1.136 1.084 -137.9
C9–H19 1.074 1.083 33.7
N10–H20 1.012 1.006 -20.6
N10–H21 1.024 1.005 -78.9

FC(F)(F)C=C=Cc1cccs1

Energy above the relaxed shape: 57.5 kJ/mol

F1: at (1.679, 1.816, -3.179); force (-3.9, 13.7, -75.6)
C2: at (0.422, 1.927, -2.816); force (-129.7, 194.2, 85.6)
F3: at (-0.332, 2.597, -3.849); force (187.2, -125.2, 218.2)
F4: at (0.434, 2.716, -1.677); force (-28.8, -31.1, -178.0)
C5: at (-0.189, 0.627, -2.467); force (18.7, -42.9, -169.2)
C6: at (-0.671, 0.354, -1.306); force (-131.1, -56.5, 265.5)
C7: at (-1.186, 0.035, -0.098); force (334.1, 9.1, -218.7)
C8: at (-0.347, -0.534, 0.954); force (-66.2, -92.0, 116.7)
C9: at (-0.838, -1.024, 2.180); force (10.6, 92.6, -130.2)
C10: at (0.184, -1.590, 2.974); force (-48.8, -23.9, 207.2)
C11: at (1.429, -1.520, 2.431); force (-60.6, 1.3, -117.6)
S12: at (1.353, -0.862, 0.810); force (-21.0, 11.5, 66.3)
H13: at (-0.191, -0.106, -3.276); force (1.2, 10.8, 19.0)
H14: at (-2.199, 0.175, 0.040); force (-182.0, 24.4, 53.2)
H15: at (-1.890, -0.872, 2.453); force (56.2, -28.3, 0.1)
H16: at (0.003, -1.972, 4.024); force (25.0, 41.3, -144.5)
H17: at (2.330, -1.922, 2.834); force (38.9, 0.8, 2.3)

Bond to hydrogen, length, relaxed length, force on H away from its neighbour:
C5–H13 1.092 1.083 -21.3
C7–H14 1.032 1.083 189.1
C9–H15 1.097 1.080 -57.8
C10–H16 1.132 1.078 -152.0
C11–H17 1.066 1.077 33.5